Computed proton affinities (gas phase, 298.15 K, ±0.5 kcal/mol)

CC(=O)COCOC(C)=O

{"ion_formed": "CC(=O)COCOC(C)=[OH+]", "atom": "O", "proton_affinity_kcal_per_mol": 212.1}
{"ion_formed": "CC(=O)OCOCC(C)=[OH+]", "atom": "O", "proton_affinity_kcal_per_mol": 211.9}
{"ion_formed": "CC(=O)C[OH+]COC(C)=O", "atom": "O", "proton_affinity_kcal_per_mol": 200.0}

COc1cc2ccc(C(=O)O)cc2o1

{"ion_formed": "COc1cc2ccc(C(O)=[OH+])cc2o1", "atom": "O", "proton_affinity_kcal_per_mol": 207.2}
{"ion_formed": "C[OH+]c1cc2ccc(C(=O)O)cc2o1", "atom": "O", "proton_affinity_kcal_per_mol": 174.1}

C#Cc1ccc2cccc(C=O)c2c1

{"ion_formed": "C#Cc1ccc2cccc(C=[OH+])c2c1", "atom": "O", "proton_affinity_kcal_per_mol": 205.6}

CC(=O)Nc1ccc(C2CC2)o1

{"ion_formed": "CC(=[OH+])Nc1ccc(C2CC2)o1", "atom": "O", "proton_affinity_kcal_per_mol": 215.2}

CC(=O)ON=CC(=O)O

{"ion_formed": "CC(=O)O[NH+]=CC(=O)O", "atom": "N", "proton_affinity_kcal_per_mol": 199.9}
{"ion_formed": "CC(=[OH+])ON=CC(=O)O", "atom": "O", "proton_affinity_kcal_per_mol": 196.5}
{"ion_formed": "CC(=O)ON=CC(O)=[OH+]", "atom": "O", "proton_affinity_kcal_per_mol": 193.0}
{"ion_formed": "CC(=O)ON=CC(=O)[OH2+]", "atom": "O", "proton_affinity_kcal_per_mol": 173.7}

C=COC(C=CCF)P(C)C

{"ion_formed": "C=COC(C=CCF)[PH+](C)C", "atom": "P", "proton_affinity_kcal_per_mol": 226.0}
{"ion_formed": "C=C[OH+]C(C=CCF)P(C)C", "atom": "O", "proton_affinity_kcal_per_mol": 197.4}